**Calculated enthalpies of homolysis (isolated molecules, 298.15 K, ±0.019 eV)**

**C[N+]([O-])=Cc1cccs1**

bond,radicals formed,enthalpy of homolysis (eV)
C-H,[CH2][N+]([O-])=Cc1cccs1 + [H],3.929
C-H,C[N+]([O-])=[C]c1cccs1 + [H],4.926
C-H,C[N+]([O-])=Cc1c[c]cs1 + [H],5.004
C-H,C[N+]([O-])=Cc1[c]ccs1 + [H],5.011
C-H,C[N+]([O-])=Cc1cc[c]s1 + [H],5.077
C-C,[CH]=[N+](C)[O-] + [c]1cccs1,5.684

**C=C(C)C=[N+]=[N-]**

bond,radicals formed,enthalpy of homolysis (eV)
C-C,C=[C]C=[N+]=[N-] + [CH3],3.590
C-H,[CH2]C(=C)C=[N+]=[N-] + [H],3.886
C-H,C=C(C)[C]=[N+]=[N-] + [H],4.082
C-C,C=[C]C + [CH]=[N+]=[N-],4.352
C-H,[CH]=C(C)C=[N+]=[N-] + [H],4.907

**CC(=O)CC=[N+]=[N-]**

bond,radicals formed,enthalpy of homolysis (eV)
C-C,C[C]=O + [CH2]C=[N+]=[N-],2.801
C-H,CC(=O)[CH]C=[N+]=[N-] + [H],3.182
C-C,[CH2]C(C)=O + [CH]=[N+]=[N-],3.457
C-C,[CH3] + [N-]=[N+]=CC[C]=O,3.664
C-H,CC(=O)C[C]=[N+]=[N-] + [H],4.160
C-H,[CH2]C(=O)CC=[N+]=[N-] + [H],4.174

**CC(C)(C)C=[N+]=[N-]**

bond,radicals formed,enthalpy of homolysis (eV)
C-C,[CH3] + C[C](C)C=[N+]=[N-],2.664
C-C,C[C](C)C + [CH]=[N+]=[N-],3.616
C-H,CC(C)(C)[C]=[N+]=[N-] + [H],4.156
C-H,[CH2]C(C)(C)C=[N+]=[N-] + [H],4.409